Calculated geometry (gas phase, Å, at the energy minimum):

C=C[C@H](N)C[C@H](C=C)N(C)C, C9H18N2

Rotational constants (GHz): 1.716, 0.617, 0.553

29
C=C[C@H](N)C[C@H](C=C)N(C)C C9H18N2
H -2.19 -2.75 2.40
C 1.72 1.60 0.15
N -1.74 -0.48 1.40
H -1.26 2.51 -1.03
H 1.75 -0.14 -2.14
H 0.28 -0.15 1.97
H 2.33 1.74 -0.75
H 1.27 -1.26 0.07
H -0.29 -1.88 -0.46
H -1.00 0.27 -3.42
H 2.09 0.73 0.69
H -1.10 0.26 -1.06
H -0.03 3.50 -0.23
C -0.17 -2.20 2.17
H 0.86 -2.50 2.34
C -0.03 0.20 -0.85
H 1.85 2.47 0.79
H -1.76 0.48 1.09
C -1.15 -3.00 2.57
C 0.21 -1.03 0.02
C -0.34 -0.89 1.45
H 0.31 2.77 -1.81
C 0.68 0.04 -2.17
H -2.12 -0.49 2.34
N 0.30 1.44 -0.14
H 0.61 -0.02 -4.28
C 0.07 0.10 -3.35
H -0.94 -3.93 3.08
C -0.19 2.61 -0.85

C=C[C@H](N)C[C@H](C=C)c1ccc(C#N)cc1, C14H16N2

Rotational constants (GHz): 0.701, 0.321, 0.261

32
C=C[C@H](N)C[C@H](C=C)c1ccc(C#N)cc1 C14H16N2
C -1.29 -0.28 0.86
C -3.05 -0.16 -0.89
H -2.53 1.13 -2.47
H -4.33 1.03 -2.07
N 4.67 2.11 -3.09
H 0.18 -1.80 1.13
H -1.80 -2.37 -1.67
H 2.67 2.86 -0.35
C 3.92 1.63 -2.35
N -1.53 -2.11 -0.73
C 2.98 1.04 -1.44
H 1.44 -0.74 3.01
C 1.73 -0.87 -0.68
C 2.65 -0.31 -1.56
C -1.67 -0.66 -0.56
H 3.10 -0.91 -2.34
C 1.50 1.24 0.44
C 2.40 1.82 -0.44
C -3.32 0.71 -1.86
C 0.12 -0.72 1.26
H -1.39 0.80 0.97
C 1.15 -0.11 0.33
C 0.46 -0.41 2.69
H -3.86 -0.57 -0.29
H -2.01 -0.74 1.55
H 1.45 -1.91 -0.78
H -1.30 0.60 3.32
H -2.17 -2.59 -0.11
H -0.96 -0.19 -1.25
C -0.31 0.23 3.57
H 0.03 0.41 4.58
H 1.06 1.84 1.23

C=C[C@H](N)C[C@@H](C=C)c1ccc(C#N)cc1, C14H16N2

Rotational constants (GHz): 0.740, 0.326, 0.270

32
C=C[C@H](N)C[C@@H](C=C)c1ccc(C#N)cc1 C14H16N2
C 0.33 -1.61 1.20
H 2.00 -0.85 0.13
H -0.02 0.13 -3.93
N 1.04 -2.87 1.36
C 1.80 1.93 0.43
H 0.39 -3.61 1.58
C -1.50 1.06 -0.49
H -1.92 1.32 0.48
H 3.58 0.80 0.62
H 0.13 1.16 1.46
H -2.49 -1.02 3.19
C 3.12 1.76 0.45
C -0.56 -1.28 2.37
H 1.67 -2.81 2.15
C -1.79 0.66 -2.84
C -0.14 0.79 -0.59
H -0.05 -1.12 3.31
C -1.89 -1.22 2.31
H 1.99 -0.42 1.83
H 1.45 0.27 -1.94
C 0.39 0.46 -1.85
H -0.30 -1.71 0.31
H 3.78 2.60 0.29
H -2.41 -1.39 1.38
C -0.43 0.39 -2.96
C 1.36 -0.52 0.94
H -3.39 1.21 -1.52
N -3.33 0.53 -4.93
H 1.40 2.92 0.24
C -2.64 0.59 -4.00
C 0.76 0.85 0.62
C -2.33 1.00 -1.60

C=C[C@H](N)C[C@H](C=C)c1ccc(Cl)cc1, C13H16ClN

Rotational constants (GHz): 0.749, 0.287, 0.237

31
C=C[C@H](N)C[C@H](C=C)c1ccc(Cl)cc1 C13H16ClN
H -0.40 -0.41 -3.40
C -0.36 4.15 -0.23
C 0.04 0.71 -1.09
H -1.06 4.94 -0.44
H -2.62 -3.00 1.40
C -0.95 -2.51 2.65
H -1.63 -1.95 -0.61
C 0.30 -1.91 2.74
H 0.67 4.43 -0.06
H 0.48 1.18 -1.97
C -0.75 2.87 -0.19
H 0.84 -1.91 3.68
C 0.75 -0.63 -0.83
H 1.94 2.48 -0.42
H 1.25 -2.49 -1.87
H 1.81 -0.83 1.66
N 1.53 1.98 0.36
Cl -1.64 -3.26 4.05
H 1.79 -0.41 -0.59
H -0.27 1.18 0.97
C 0.85 -1.32 1.60
H 0.19 -2.06 -3.98
C 0.13 1.68 0.08
C 0.14 -1.33 -3.19
H -1.80 2.64 -0.36
C -1.09 -1.93 0.33
C -1.65 -2.52 1.45
H 1.61 2.58 1.17
H -1.01 0.52 -1.32
C 0.73 -1.55 -2.01
C 0.16 -1.32 0.39

C=C[C@H](N)C[C@@H](C=C)c1ccco1, C11H15NO

Rotational constants (GHz): 1.310, 0.446, 0.369

28
C=C[C@H](N)C[C@@H](C=C)c1ccco1 C11H15NO
N -2.37 0.79 -0.16
C 0.43 -1.41 -1.33
C 2.23 -2.08 0.95
H 3.68 -2.63 2.59
H -2.43 1.24 0.74
H -0.15 2.98 -1.67
C 0.13 -0.82 0.02
C -1.03 2.69 -1.10
C 0.05 0.72 -0.06
C 2.07 -1.24 3.01
H -1.70 4.67 -0.91
H -0.16 -2.57 -2.98
H -3.19 1.07 -0.68
H -1.38 -2.45 -1.59
C 2.82 -2.08 2.26
H 2.11 -0.92 4.03
C -1.88 3.63 -0.69
H 0.97 1.10 -0.52
H 1.39 -1.16 -1.76
H 2.54 -2.64 0.09
H -2.77 3.39 -0.13
H 0.00 1.13 0.95
C -0.42 -2.18 -2.00
H -1.16 0.71 -1.82
O 1.06 -0.71 2.26
H -0.84 -1.18 0.35
C -1.16 1.21 -0.85
C 1.17 -1.24 1.01

C=C[C@H](N)C[C@H](C=C)c1ccncc1, C12H16N2

Rotational constants (GHz): 0.790, 0.522, 0.399

30
C=C[C@H](N)C[C@H](C=C)c1ccncc1 C12H16N2
H -0.01 1.78 0.88
H 1.38 -0.63 -0.43
C -1.65 0.03 -1.51
C -1.67 -0.03 -2.89
C -0.65 0.93 0.64
H 0.86 2.26 -1.24
C 2.00 -1.84 1.18
H 2.77 -3.77 0.84
C 0.02 -0.33 1.19
H -2.35 -0.56 -0.93
H -2.49 2.10 0.87
H 0.69 2.04 -3.71
C 0.03 1.47 -3.06
C 2.36 -2.87 0.42
H -2.37 -0.67 -3.40
C 1.43 -0.55 0.65
C -0.74 0.87 -0.87
H 2.24 -2.83 -0.66
C 0.12 1.60 -1.68
H -2.23 -0.49 2.50
H -3.63 0.72 2.47
C -2.65 0.43 2.11
H -0.59 -1.20 0.96
N -0.85 0.67 -3.68
H 2.12 -1.90 2.26
H 0.07 -0.25 2.29
N 2.26 0.62 0.97
H 2.34 0.72 1.97
H 3.20 0.47 0.62
C -2.01 1.20 1.23